**Reaction enthalpies from bond strengths (calculated, isolated molecules, 298.15 K, bond dissociation enthalpies in kcal/mol, ±0.6 kcal/mol)**

CC=Cc1cccc(C2CC2)c1 + N → Nc1cccc(C2CC2)c1 + C=CC: ΔH 8.6 kcal/mol
  broken: C-C in CC=Cc1cccc(C2CC2)c1 116.4, N-H in N 107.2
  formed: C-N in Nc1cccc(C2CC2)c1 103.8, C-H in C=CC 111.2